# Computed bond lengths and angles of CS[C@@H]1[C@H](C)CC[C@@]2(B(O)O)CCC[C@@H]12 (isolated molecules, atoms numbered as in the SMILES, hydrogens last)

bond,length (Å)
C1-S2,1.801
S2-C3,1.830
C3-C4,1.535
C4-C5,1.522
C4-C6,1.525
C6-C7,1.523
C7-C8,1.541
C8-B9,1.591
B9-O10,1.371
B9-O11,1.358
C8-C12,1.544
C12-C13,1.532
C13-C14,1.540
C14-C15,1.551
C15-C3,1.537
C15-C8,1.551

angle,value (degrees)
C1-S2-C3,99.1
S2-C3-C4,110.7
S2-C3-C15,113.2
C4-C3-C15,112.3
C3-C4-C5,113.5
C3-C4-C6,111.1
C5-C4-C6,112.5
C4-C6-C7,110.2
C6-C7-C8,111.7
C7-C8-B9,108.6
C7-C8-C12,109.8
C7-C8-C15,110.5
B9-C8-C12,108.1
B9-C8-C15,118.3